## Enthalpies of homolysis, computed (gas phase, 298.15 K, ±0.02 eV)

### COC12CCNCC1(C(F)F)CCN2

| bond | radicals formed | enthalpy of homolysis (eV) |
| --- | --- | --- |
| C-O | methyl radical, [CH3] + [O]C12CCNCC1(C(F)F)CCN2 | 3.353 |
| C-O | methoxy radical, C[O] + FC(F)C12CCN[C]1CCNC2 | 3.545 |
| C-H | COC12CCN[CH]C1(C(F)F)CCN2 + hydrogen atom, [H] | 3.922 |
| C-H | COC12C[CH]NCC1(C(F)F)CCN2 + hydrogen atom, [H] | 3.941 |
| C-C | COC12CCNC[C]1CCN2 + F[CH]F | 3.946 |
| C-H | COC12CCNCC1(C(F)F)C[CH]N2 + hydrogen atom, [H] | 3.978 |
| C-H | [CH2]OC12CCNCC1(C(F)F)CCN2 + hydrogen atom, [H] | 4.031 |
| N-H | COC12CCNCC1(C(F)F)CC[N]2 + hydrogen atom, [H] | 4.053 |
| N-H | COC12CC[N]CC1(C(F)F)CCN2 + hydrogen atom, [H] | 4.139 |
| C-H | COC12CCNCC1(C(F)F)[CH]CN2 + hydrogen atom, [H] | 4.150 |
| C-H | COC12[CH]CNCC1(C(F)F)CCN2 + hydrogen atom, [H] | 4.327 |
| C-H | COC12CCNCC1([C](F)F)CCN2 + hydrogen atom, [H] | 4.392 |
| C-F | COC12CCNCC1([CH]F)CCN2 + fluorine atom, [F] | 5.140 |

### c1ccc(C2CCNCC2)cc1

| bond | radicals formed | enthalpy of homolysis (eV) |
| --- | --- | --- |
| C-H | c1ccc([C]2CCNCC2)cc1 + hydrogen atom, [H] | 3.838 |
| C-H | [CH]1CC(c2ccccc2)CCN1 + hydrogen atom, [H] | 3.986 |
| N-H | c1ccc(C2CC[N]CC2)cc1 + hydrogen atom, [H] | 4.135 |
| C-H | [CH]1CNCCC1c1ccccc1 + hydrogen atom, [H] | 4.344 |
| C-C | phenyl radical, [c]1ccccc1 + [CH]1CCNCC1 | 4.426 |
| C-H | [c]1cccc(C2CCNCC2)c1 + hydrogen atom, [H] | 4.871 |
| C-H | [c]1ccccc1C1CCNCC1 + hydrogen atom, [H] | 4.876 |
| C-H | [c]1ccc(C2CCNCC2)cc1 + hydrogen atom, [H] | 4.892 |

### COC(=O)COc1cccc(C)c1

| bond | radicals formed | enthalpy of homolysis (eV) |
| --- | --- | --- |
| C-O | [CH2]C(=O)OC + Cc1cccc([O])c1 | 2.570 |
| C-C | CO[C]=O + [CH2]Oc1cccc(C)c1 | 3.827 |
| C-O | methyl radical, [CH3] + Cc1cccc(OCC([O])=O)c1 | 3.858 |
| C-H | COC(=O)[CH]Oc1cccc(C)c1 + hydrogen atom, [H] | 3.867 |
| C-H | [CH2]c1cccc(OCC(=O)OC)c1 + hydrogen atom, [H] | 3.879 |
| C-O | methoxy radical, C[O] + Cc1cccc(OC[C]=O)c1 | 4.325 |
| C-H | [CH2]OC(=O)COc1cccc(C)c1 + hydrogen atom, [H] | 4.330 |
| C-O | COC(=O)C[O] + Cc1c[c]ccc1 | 4.441 |
| C-C | COC(=O)COc1c[c]ccc1 + methyl radical, [CH3] | 4.478 |
| C-H | COC(=O)COc1[c]c(C)ccc1 + hydrogen atom, [H] | 4.872 |
| C-H | COC(=O)COc1c[c]cc(C)c1 + hydrogen atom, [H] | 4.880 |
| C-H | COC(=O)COc1[c]ccc(C)c1 + hydrogen atom, [H] | 4.891 |
| C-H | COC(=O)COc1cc[c]c(C)c1 + hydrogen atom, [H] | 4.927 |

### CCCC(=O)c1cccc(Cc2ccccc2)c1

| bond | radicals formed | enthalpy of homolysis (eV) |
| --- | --- | --- |
| C-H | CCCC(=O)c1cccc([CH]c2ccccc2)c1 + hydrogen atom, [H] | 3.620 |
| C-C | ethyl radical, [CH2]C + [CH2]C(=O)c1cccc(Cc2ccccc2)c1 | 3.626 |
| C-C | [CH2]CC + O=[C]c1cccc(Cc2ccccc2)c1 | 3.659 |
| C-C | methyl radical, [CH3] + [CH2]CC(=O)c1cccc(Cc2ccccc2)c1 | 3.880 |
| C-C | [CH2]c1cccc(C(=O)CCC)c1 + phenyl radical, [c]1ccccc1 | 3.944 |
| C-C | CCCC(=O)c1c[c]ccc1 + benzyl radical, [CH2]c1ccccc1 | 3.945 |
| C-H | CC[CH]C(=O)c1cccc(Cc2ccccc2)c1 + hydrogen atom, [H] | 4.001 |
| C-C | CCC[C]=O + [c]1cccc(Cc2ccccc2)c1 | 4.252 |
| C-H | C[CH]CC(=O)c1cccc(Cc2ccccc2)c1 + hydrogen atom, [H] | 4.283 |
| C-H | [CH2]CCC(=O)c1cccc(Cc2ccccc2)c1 + hydrogen atom, [H] | 4.396 |
| C-H | CCCC(=O)c1[c]c(Cc2ccccc2)ccc1 + hydrogen atom, [H] | 4.852 |
| C-H | CCCC(=O)c1[c]ccc(Cc2ccccc2)c1 + hydrogen atom, [H] | 4.859 |
| C-H | CCCC(=O)c1c[c]cc(Cc2ccccc2)c1 + hydrogen atom, [H] | 4.878 |
| C-H | CCCC(=O)c1cccc(Cc2c[c]ccc2)c1 + hydrogen atom, [H] | 4.881 |
| C-H | CCCC(=O)c1cccc(Cc2[c]cccc2)c1 + hydrogen atom, [H] | 4.881 |
| C-H | CCCC(=O)c1cc[c]c(Cc2ccccc2)c1 + hydrogen atom, [H] | 4.888 |
| C-H | CCCC(=O)c1cccc(Cc2cc[c]cc2)c1 + hydrogen atom, [H] | 4.897 |

### CC(=O)CCC(C)N

| bond | radicals formed | enthalpy of homolysis (eV) |
| --- | --- | --- |
| C-C | CC(=O)CC[CH]N + methyl radical, [CH3] | 3.607 |
| C-C | [CH2]CC(C)=O + C[CH]N | 3.641 |
| C-C | acetyl radical, C[C]=O + [CH2]CC(C)N | 3.670 |
| C-C | methyl radical, [CH3] + CC(N)CC[C]=O | 3.695 |
| C-C | [CH2]C(C)=O + [CH2]C(C)N | 3.729 |
| C-N | C[CH]CCC(C)=O + amino radical, [NH2] | 3.802 |
| C-H | C[C](N)CCC(C)=O + hydrogen atom, [H] | 3.982 |
| C-H | CC(=O)[CH]CC(C)N + hydrogen atom, [H] | 4.011 |
| C-H | [CH2]C(=O)CCC(C)N + hydrogen atom, [H] | 4.210 |
| C-H | CC(=O)C[CH]C(C)N + hydrogen atom, [H] | 4.341 |
| N-H | CC(=O)CCC(C)[NH] + hydrogen atom, [H] | 4.359 |
| C-H | [CH2]C(N)CCC(C)=O + hydrogen atom, [H] | 4.417 |

### CS(=O)(=O)C1CCN(C(N)=O)C(=O)C1

| bond | radicals formed | enthalpy of homolysis (eV) |
| --- | --- | --- |
| C-S | C[S](=O)=O + NC(=O)N1CC[CH]CC1=O | 2.977 |
| C-S | methyl radical, [CH3] + NC(=O)N1CCC([S](=O)=O)CC1=O | 3.130 |
| C-H | CS(=O)(=O)C1[CH]C(=O)N(C(N)=O)CC1 + hydrogen atom, [H] | 4.091 |
| C-H | CS(=O)(=O)[C]1CCN(C(N)=O)C(=O)C1 + hydrogen atom, [H] | 4.166 |
| C-H | CS(=O)(=O)C1C[CH]N(C(N)=O)C(=O)C1 + hydrogen atom, [H] | 4.174 |
| C-H | CS(=O)(=O)C1[CH]CN(C(N)=O)C(=O)C1 + hydrogen atom, [H] | 4.272 |
| C-N | CS(=O)(=O)C1CC[N]C(=O)C1 + N[C]=O | 4.353 |
| C-N | CS(=O)(=O)C1CCN([C]=O)C(=O)C1 + amino radical, [NH2] | 4.511 |
| C-H | [CH2]S(=O)(=O)C1CCN(C(N)=O)C(=O)C1 + hydrogen atom, [H] | 4.550 |
| N-H | CS(=O)(=O)C1CCN(C([NH])=O)C(=O)C1 + hydrogen atom, [H] | 4.960 |